# Bond dissociation enthalpies, computed (isolated molecules, 298.15 K, some bonds left out, ±0.5 kcal/mol)

## CS(=O)C(Cl)Cl

bond  radicals formed                          bond dissociation enthalpy (kcal/mol)
C-S   [CH3] (methyl radical) + O=[S]C(Cl)Cl    55.9
C-S   C[S]=O + Cl[CH]Cl                        46.4
C-Cl  CS(=O)[CH]Cl + [Cl] (chlorine atom)      77.1
C-H   [CH2]S(=O)C(Cl)Cl + [H] (hydrogen atom)  102.4
C-H   CS(=O)[C](Cl)Cl + [H] (hydrogen atom)    94.5

## CON1CCN(F)CC1

bond  radicals formed                          bond dissociation enthalpy (kcal/mol)
C-O   [CH3] (methyl radical) + [O]N1CCN(F)CC1  55.0
N-O   C[O] (methoxy radical) + FN1CC[N]CC1     54.9
F-N   CON1CC[N]CC1 + [F] (fluorine atom)       71.1
C-H   [CH2]ON1CCN(F)CC1 + [H] (hydrogen atom)  96.8
C-H   CON1[CH]CN(F)CC1 + [H] (hydrogen atom)   96.1

## CN(CC=NO)C1CS1

bond  radicals formed                            bond dissociation enthalpy (kcal/mol)
C-C   [CH2]N(C)C1CS1 + [CH]=NO                   89.7
N-O   CN(CC=[N])C1CS1 + [OH] (hydroxyl radical)  62.0
C-N   C[N]CC=NO + [CH]1CS1                       84.3
C-H   [CH2]N(CC=NO)C1CS1 + [H] (hydrogen atom)   94.6
C-H   CN([CH]C=NO)C1CS1 + [H] (hydrogen atom)    82.0
C-H   CN(C[C]=NO)C1CS1 + [H] (hydrogen atom)     105.4
O-H   CN(CC=N[O])C1CS1 + [H] (hydrogen atom)     84.4
C-H   CN(CC=NO)[C]1CS1 + [H] (hydrogen atom)     96.7

## CSCC(N)S(C)(=O)=O

bond  radicals formed                              bond dissociation enthalpy (kcal/mol)
C-S   [CH3] (methyl radical) + CS(=O)(=O)C(N)C[S]  74.0
C-S   C[S] + [CH2]C(N)S(C)(=O)=O                   72.8
C-C   [CH2]SC + CS(=O)(=O)[CH]N                    73.7
C-N   CSC[CH]S(C)(=O)=O + [NH2] (amino radical)    88.0
C-S   CSC[CH]N + C[S](=O)=O                        64.5
C-S   CSCC(N)[S](=O)=O + [CH3] (methyl radical)    68.5
C-H   [CH2]SCC(N)S(C)(=O)=O + [H] (hydrogen atom)  94.1
C-H   CS[CH]C(N)S(C)(=O)=O + [H] (hydrogen atom)   91.8
C-H   CSC[C](N)S(C)(=O)=O + [H] (hydrogen atom)    86.3
N-H   CSCC([NH])S(C)(=O)=O + [H] (hydrogen atom)   103.4
C-H   [CH2]S(=O)(=O)C(N)CSC + [H] (hydrogen atom)  104.3

## FC=S

bond  radicals formed               bond dissociation enthalpy (kcal/mol)
C-F   [F] (fluorine atom) + [CH]=S  111.5
C-H   F[C]=S + [H] (hydrogen atom)  98.7

## CC#CCC(O)=CCO

bond  radicals formed                             bond dissociation enthalpy (kcal/mol)
C-C   [CH3] (methyl radical) + [C]#CCC(O)=CCO     125.7
C-C   [C]#CC + [CH2]C(O)=CCO                      111.4
C-C   [CH2]C#CC + O[C]=CCO                        92.2
C-O   CC#CC[C]=CCO + [OH] (hydroxyl radical)      113.4
C-C   [CH]=C(O)CC#CC + [CH2]O                     102.3
C-O   [CH2]C=C(O)CC#CC + [OH] (hydroxyl radical)  81.1
C-H   [CH2]C#CCC(O)=CCO + [H] (hydrogen atom)     91.0
C-H   CC#C[CH]C(O)=CCO + [H] (hydrogen atom)      80.2
O-H   CC#CCC([O])=CCO + [H] (hydrogen atom)       83.8
C-H   CC#CCC(O)=[C]CO + [H] (hydrogen atom)       113.1
C-H   CC#CCC(O)=C[CH]O + [H] (hydrogen atom)      81.5
O-H   CC#CCC(O)=CC[O] + [H] (hydrogen atom)       103.6

## CC(N=O)[N+](=O)[O-]

bond  radicals formed                               bond dissociation enthalpy (kcal/mol)
C-C   [CH3] (methyl radical) + O=N[CH][N+](=O)[O-]  63.1
C-N   C[CH][N+](=O)[O-] + [N]=O                     31.1
C-H   C[C](N=O)[N+](=O)[O-] + [H] (hydrogen atom)   69.6
C-N   C[CH]N=O + O=[N+][O-]                         25.9

## NCCC=NCCl

bond  radicals formed                       bond dissociation enthalpy (kcal/mol)
C-N   [NH2] (amino radical) + [CH2]CC=NCCl  87.3
C-C   [CH2]N + [CH2]C=NCCl                  70.3
C-C   [CH2]CN + [CH]=NCCl                   93.7
C-N   [N]=CCCN + [CH2]Cl                    73.3
C-Cl  [CH2]N=CCCN + [Cl] (chlorine atom)    72.5
N-H   [NH]CCC=NCCl + [H] (hydrogen atom)    100.7
C-H   N[CH]CC=NCCl + [H] (hydrogen atom)    92.1
C-H   NC[CH]C=NCCl + [H] (hydrogen atom)    89.2
C-H   NCC[C]=NCCl + [H] (hydrogen atom)     97.8
C-H   NCCC=N[CH]Cl + [H] (hydrogen atom)    87.0